Reaction enthalpies from bond strengths, calculated (gas phase, 298.15 K, bond dissociation enthalpies in kJ/mol, from a machine-learned potential, ±1.9 kJ/mol)

CCC1CC1CN + O (water) -> NCC1CC1CO + C (methane); broken C-C in CCC1CC1CN 363.5, O-H in O (water) 496.4; formed C-O in NCC1CC1CO 383.5, C-H in C (methane) 438.0; ΔH 859.9 - 821.5 = 38.4 kJ/mol